# Isomers, computed (gas phase, 298.15 K)

## C13H16F3N5O2 (±1.4 kJ/mol)

isomer: relative enthalpy (kJ/mol)
NN[C@@]12CC[C@H]1[C@@H](C(F)(F)F)[C@H](OC(=O)c1cccnn1)CN2: 66
NN[C@@]12CC[C@@H]1[C@H](C(F)(F)F)[C@H](OC(=O)c1cccnn1)CN2: 0
NN[C@@]12CC[C@@H]1[C@@H](C(F)(F)F)[C@H](OC(=O)c1cccnn1)CN2: 12
NN[C@@]12CC[C@H]1[C@@H](C(F)(F)F)[C@@H](OC(=O)c1cccnn1)CN2: 67

## C11H14O3 (±3 kJ/mol)

COCO/C=C\c1ccc(OC)cc1: 91
CC(=O)C/C=C/C=C/C=C/CC(=O)O: 0
CC(=O)C/C=C/C=C/C=C\OC(C)=O: 30
COc1ccc(CO/C=C/CO)cc1: 85
COC/C=C\OCOc1ccccc1: 105
COC/C(O)=C/c1ccc(OC)cc1: 58
COc1ccc(/C=C/OCCO)cc1: 70
COCC/C(O)=C/Oc1ccccc1: 63
COc1ccc(/C=C/[C@@H](O)CO)cc1: 33
COC/C=C\[C@@H](O)Oc1ccccc1: 70
OCC/C=C/[C@@H](O)Oc1ccccc1: 23
OCCCO/C=C\Oc1ccccc1: 84

## C11H13NOS (±1 kJ/mol)

c1ccc(CS[C@@H]2C[C@H]3OC[C@H]32)nc1: 0
c1ccc(CS[C@@H]2C[C@@H]3OC[C@@H]32)nc1: 1

## C14H9N5OS (±4 kJ/mol)

Oc1cnccc1/C=C\c1[nH]cnc1C#Cc1csnn1: 233
c1cnc2ncc(CSc3cc4ocnc4cn3)nc2c1: 0

## C10H10N2O (±2 kJ/mol)

C[C@@H](C#N)NC(=O)c1ccccc1: 76
Nc1ccc(-c2ccc(N)o2)cc1: 117
N#CCCC(=N)Oc1ccccc1: 141
C#Cc1cccc(NC(=O)CN)c1: 209
C#Cc1cccc(NC(C)=O)c1N: 177
Cc1ccc2c(C(N)=O)c[nH]c2c1: 0
Cc1cccc(C(=O)NCC#N)c1: 79
N#CCCC(=O)c1ccc(N)cc1: 87

## C12H10ClNO2 (±3 kJ/mol)

N#Cc1ccc(C(=O)/C=C/[C@@H](O)CCl)cc1: 60
N#CCC(=O)CCC(=O)c1ccc(Cl)cc1: 0

## C16H22O2 (±1.2 kJ/mol)

CC(=O)[C@@H]1CCC[C@H](OCc2ccccc2)CC1: 1
CC(=O)[C@@H]1CCC[C@@H](OCc2ccccc2)CC1: 0

## C7H9ClF3NO3 (±1 kJ/mol)

C[C@@]1([N+](=O)[O-])C[C@H](O)[C@](Cl)(C(F)(F)F)C1: 0
C[C@@]1([N+](=O)[O-])C[C@@H](O)[C@](Cl)(C(F)(F)F)C1: 0
C[C@@]1([N+](=O)[O-])C[C@@H](O)[C@@](Cl)(C(F)(F)F)C1: 3
C[C@@]1([N+](=O)[O-])C[C@H](O)[C@@](Cl)(C(F)(F)F)C1: 2